# Vibrations of CO[C@@]1(C)CC[C@@H](CBr)[C@]1(C)O, C9H17BrO2, calculated (isolated molecules, harmonic)

Harmonic vibrations (cm^-1): 55, 89, 96, 128, 155, 178, 236, 243, 255, 285, 289, 321, 338, 357, 370, 391, 409, 447, 497, 541, 582, 636, 663, 685, 784, 841, 892, 901, 932, 966, 991, 1004, 1046, 1079, 1094, 1103, 1113, 1132, 1187, 1191, 1204, 1214, 1223, 1254, 1266, 1278, 1294, 1311, 1331, 1341, 1376, 1403, 1407, 1418, 1478, 1479, 1489, 1494, 1498, 1502, 1506, 1515, 1519, 1531, 3027, 3041, 3047, 3048, 3065, 3072, 3096, 3097, 3099, 3112, 3120, 3123, 3136, 3149, 3154, 3164, 3785
Zero-point energy: 158.9 kcal/mol
Entropy at 298.15 K (vibrations below 60 cm^-1 counted as 60): 478.6 J/(mol K)
Rotational constants (GHz): 1.351, 0.385, 0.348